**Calculated enthalpies of isomers (isolated molecules, 298.15 K)**

C9H7NO (±0.2 kcal/mol):

isomer: ΔH relative to the lowest isomer listed (kcal/mol)
N#C/C=C/Oc1ccccc1: 0.0
N#C/C=C\Oc1ccccc1: 0.5

C9H16 (±0.19 kcal/mol):

CCC/C=C/CC1CC1: 0.0
CCC/C=C\CC1CC1: 1.1

C9H8BrF3N2 (±0.2 kcal/mol):

CN(c1cncc(/C=C/Br)c1)C(F)(F)F: 0.0
CN(c1cncc(/C=C\Br)c1)C(F)(F)F: 0.4

C13H25N3 (±0.3 kcal/mol):

CN(C)[C@]12CCC[C@]13CCC[C@]3(NN)CC2: 0.0
CN(C)[C@]12CCC[C@]13CCC[C@@]3(NN)CC2: 5.9
CN(C)[C@]12CCC[C@@]13CCC[C@@]3(NN)CC2: 14.1
CN(C)[C@]12CCC[C@@]13CCC[C@]3(NN)CC2: 69.1

C10H14N2O4S2 (±0.3 kcal/mol):

C=C(/C=C/OCC)c1nnc(SCS(C)(=O)=O)o1: 0.0
C=C(/C=C\OCC)c1nnc(SCS(C)(=O)=O)o1: 1.4

C7H9NO3 (±0.2 kcal/mol):

C#CC/C(CCC(=O)O)=N/O: 0.0
C#CC/C(CCC(=O)O)=N\O: 0.2

C11H23Cl (±0.5 kcal/mol):

CC(C)(C)CC[C@H](Cl)C(C)(C)C: 0.0
CC(C)C[C@H](Cl)CCC(C)(C)C: 0.8

C12H17N7 (±0.3 kcal/mol):

CC(C)(C)[C@H]([C@@H](C#N)Cc1cnn[nH]1)n1cncn1: 0.0
CC(C)(C)[C@H]([C@H](C#N)Cc1cnn[nH]1)n1cncn1: 3.0